Conformers, calculated (isolated molecules, atoms numbered as in the SMILES, hydrogens last, ±0.1 kcal/mol)

**O=C(O)CCCCOc1ccccc1**

conformer: shape | relative energy (kcal/mol)
1: O1-C2-O3-H15 -1°; O1-C2-C4-C5 -9°; C2-C4-C5-C6 -70°; C4-C5-C6-C7 179°; C5-C6-C7-O8 63° | 0.00
2: O1-C2-O3-H15 -1°; O1-C2-C4-C5 -14°; C2-C4-C5-C6 -63°; C4-C5-C6-C7 -54°; C5-C6-C7-O8 -55° | 0.39
3: O1-C2-O3-H15 1°; O1-C2-C4-C5 21°; C2-C4-C5-C6 59°; C4-C5-C6-C7 59°; C5-C6-C7-O8 -73° | 0.42
4: O1-C2-O3-H15 1°; O1-C2-C4-C5 15°; C2-C4-C5-C6 83°; C4-C5-C6-C7 -64°; C5-C6-C7-O8 -176° | 1.17
5: O1-C2-O3-H15 0°; O1-C2-C4-C5 -149°; C2-C4-C5-C6 57°; C4-C5-C6-C7 56°; C5-C6-C7-O8 -74° | 1.35

**O=C(O)CCCCc1ccco1**

1: O1-C2-O3-H13 1°; O1-C2-C4-C5 12°; C2-C4-C5-C6 71°; C4-C5-C6-C7 180°; C5-C6-C7-C8 -61° | 0.00
2: O1-C2-O3-H13 0°; O1-C2-C4-C5 108°; C2-C4-C5-C6 -54°; C4-C5-C6-C7 -56°; C5-C6-C7-C8 -54° | 0.32
3: O1-C2-O3-H13 1°; O1-C2-C4-C5 22°; C2-C4-C5-C6 65°; C4-C5-C6-C7 59°; C5-C6-C7-C8 54° | 0.43
4: O1-C2-O3-H13 -1°; O1-C2-C4-C5 -12°; C2-C4-C5-C6 -71°; C4-C5-C6-C7 179°; C5-C6-C7-C8 -63° | 0.70
5: O1-C2-O3-H13 0°; O1-C2-C4-C5 -124°; C2-C4-C5-C6 60°; C4-C5-C6-C7 179°; C5-C6-C7-C8 -61° | 0.84

**O=C(O)CCCF**

1: O1-C2-O3-H8 0°; O1-C2-C4-C5 5°; C2-C4-C5-C6 70°; C4-C5-C6-F7 61° | 0.00
2: O1-C2-O3-H8 0°; O1-C2-C4-C5 -6°; C2-C4-C5-C6 179°; C4-C5-C6-F7 61° | 0.60
3: O1-C2-O3-H8 0°; O1-C2-C4-C5 5°; C2-C4-C5-C6 71°; C4-C5-C6-F7 176° | 1.26
4: O1-C2-O3-H8 0°; O1-C2-C4-C5 -1°; C2-C4-C5-C6 179°; C4-C5-C6-F7 180° | 1.61
5: O1-C2-O3-H8 -1°; O1-C2-C4-C5 -142°; C2-C4-C5-C6 64°; C4-C5-C6-F7 62° | 1.74

**O=CCCCC(F)F**

1: O1-C2-C3-C4 4°; C2-C3-C4-C5 72°; C3-C4-C5-C6 -177°; C4-C5-C6-F7 -179° | 0.00
2: O1-C2-C3-C4 -9°; C2-C3-C4-C5 -86°; C3-C4-C5-C6 58°; C4-C5-C6-F7 170° | 0.46
3: O1-C2-C3-C4 -8°; C2-C3-C4-C5 -62°; C3-C4-C5-C6 -60°; C4-C5-C6-F7 -48° | 0.48
4: O1-C2-C3-C4 4°; C2-C3-C4-C5 70°; C3-C4-C5-C6 176°; C4-C5-C6-F7 64° | 0.82
5: O1-C2-C3-C4 0°; C2-C3-C4-C5 -180°; C3-C4-C5-C6 -179°; C4-C5-C6-F7 -59° | 1.00

**O=CCCC[C@@H]1CO1**

1: O1-C2-C3-C4 -8°; C2-C3-C4-C5 -68°; C3-C4-C5-C6 -62°; C4-C5-C6-C7 149° | 0.00
2: O1-C2-C3-C4 16°; C2-C3-C4-C5 84°; C3-C4-C5-C6 -56°; C4-C5-C6-C7 148° | 0.23
3: O1-C2-C3-C4 -6°; C2-C3-C4-C5 -73°; C3-C4-C5-C6 178°; C4-C5-C6-C7 -94° | 1.03
4: O1-C2-C3-C4 0°; C2-C3-C4-C5 -178°; C3-C4-C5-C6 -179°; C4-C5-C6-C7 -92° | 1.24
5: O1-C2-C3-C4 4°; C2-C3-C4-C5 69°; C3-C4-C5-C6 175°; C4-C5-C6-C7 142° | 1.35

**O=CCCCCCO**

1: O1-C2-C3-C4 -2°; C2-C3-C4-C5 -90°; C3-C4-C5-C6 65°; C4-C5-C6-C7 78°; C5-C6-C7-O8 -58°; hydrogen bond O8-H···O1 1.97 Å | 0.00
2: O1-C2-C3-C4 -1°; C2-C3-C4-C5 178°; C3-C4-C5-C6 178°; C4-C5-C6-C7 179°; C5-C6-C7-O8 62° | 0.44
3: O1-C2-C3-C4 0°; C2-C3-C4-C5 -179°; C3-C4-C5-C6 -179°; C4-C5-C6-C7 -179°; C5-C6-C7-O8 -177° | 0.88
4: O1-C2-C3-C4 -131°; C2-C3-C4-C5 65°; C3-C4-C5-C6 179°; C4-C5-C6-C7 179°; C5-C6-C7-O8 -64° | 1.15
5: O1-C2-C3-C4 7°; C2-C3-C4-C5 68°; C3-C4-C5-C6 61°; C4-C5-C6-C7 173°; C5-C6-C7-O8 -65° | 1.29